## Geometry (computed, gas phase, Å, at the energy minimum)

27
C7H12ClN3O4
H -1.1584 0.0109 -0.6010
H -0.3757 4.1868 -1.9222
Cl 0.8862 -4.0728 0.4254
H 0.5416 4.1980 -0.3891
C -0.3046 0.2787 0.0243
H -1.1737 -2.1843 0.6134
N -0.3923 -1.8952 1.1939
H -1.2293 4.1684 -0.3534
C 0.8374 -2.3011 0.5788
C -0.3185 1.7776 0.2014
C -0.3488 3.8380 -0.8969
H 1.0673 0.3086 -1.6622
N -1.7374 -0.1514 1.9515
O -0.3284 2.4060 -0.9799
C 1.1569 -1.6537 -0.7710
O -0.9259 -2.2222 -1.6696
C 0.9973 -0.1372 -0.6713
H 1.6595 -2.0264 1.2415
H 1.8483 0.2294 -0.0912
N 0.2814 -2.1775 -1.8695
C -0.4500 -0.4473 1.3634
H 2.1621 -1.9163 -1.0869
H -1.8578 -0.7263 2.7757
H 0.4010 -0.1656 2.0000
O 0.8319 -2.4967 -2.9085
O -0.3097 2.3540 1.2619
H -1.7601 0.8174 2.2417

Structure: COC(=O)[C@H]1C[C@H]([N+](=O)[O-])[C@H](Cl)N[C@@H]1N

27
C7H12ClN3O4
O -1.3667 -2.9723 2.2440
H 3.7903 2.4713 0.5751
C -0.1177 0.2152 1.0653
O 1.7242 0.8677 -1.9967
C 3.3036 2.0986 -0.3180
N -1.6323 -1.3643 -0.7430
H -0.6016 1.1881 0.9634
N -1.2488 0.6878 -1.9355
H -2.3171 -1.6422 -1.4307
C -2.2193 -1.0440 0.4860
H 2.9044 2.9165 -0.9113
H 0.6696 0.3138 1.8052
C -0.6342 -0.4796 -1.3317
O 2.2373 1.2602 0.1486
H -2.8943 -1.8296 0.7985
O 0.6368 -2.1670 2.0880
H -1.6814 1.2940 -1.2521
H 0.9668 -1.1916 -0.1124
C 1.5165 0.6873 -0.8217
N -0.5750 -2.0821 1.9841
C -1.1757 -0.7529 1.5515
H -0.1720 -1.0342 -2.1462
C 0.4558 -0.2379 -0.2743
H -1.6706 -0.3924 2.4497
H 3.9961 1.5217 -0.9243
Cl -3.3392 0.4603 0.4948
H -0.5554 1.2072 -2.4567

Structure: COC(=O)[C@H]1C[C@H]([N+](=O)[O-])[C@@H](Cl)N[C@H]1N

27
C7H12ClN3O4
H -0.0722 -0.5799 -1.1568
O -3.8700 0.4978 -0.9115
C 0.4568 1.1949 -0.0853
H -1.1745 -1.7526 0.7158
N -0.8197 1.8825 -0.3310
C 3.1429 -2.4930 -0.4111
C -2.1688 0.1428 0.6411
O 1.9222 -1.8111 -0.7250
H 0.8499 1.4473 0.9039
H 1.7929 2.4871 -0.9330
N -2.9053 -0.2004 -0.6435
H -0.5802 -0.5403 1.8500
O -2.5212 -1.1509 -1.3010
C 1.4658 -1.0239 0.2539
H -0.6737 2.8737 -0.4645
H 1.0899 1.4521 -1.9985
O 1.9969 -0.9096 1.3300
C -0.9256 -0.6999 0.8279
H 3.3708 -3.0969 -1.2813
C 0.1954 -0.3077 -0.1367
H 3.0112 -3.1165 0.4688
N 1.4546 1.5441 -1.0591
H 3.9334 -1.7715 -0.2231
Cl -1.4718 2.1417 2.3229
C -1.8568 1.6314 0.5885
H -2.9032 -0.0469 1.4201
H -2.7396 2.2058 0.3386

Structure: COC(=O)[C@H]1C[C@H]([N+](=O)[O-])[C@@H](Cl)N[C@@H]1N

42
C12H22FN3O4
N -3.7019 -2.4177 -0.6309
H 6.0372 3.6263 0.7656
H 1.6500 1.8367 1.2627
H -1.4310 -1.3358 -0.6192
H -3.3523 -4.4619 -0.8265
H -1.9754 0.3273 -0.5306
H -4.0947 -4.0308 0.7272
C 1.2126 -0.4959 -1.2503
N 2.2533 0.0638 -2.1076
H -2.3900 -3.6758 0.4135
N 2.9480 1.4943 -0.2879
H 0.3826 -0.8139 -1.8783
C 1.9232 1.0313 0.5874
H -2.3030 -1.7033 1.7092
H 4.0727 1.0558 -1.9851
H 0.1296 -0.9809 1.2665
O -4.7684 -0.3532 -0.1067
C -3.9257 -1.3978 0.3437
C -5.2440 -1.2150 0.9617
H 3.8590 -0.3052 -0.8719
C -0.3010 -0.1089 0.7687
O 4.8218 2.6839 -0.6287
C -2.6761 -0.9073 1.0610
H 1.6182 -1.3881 -0.7663
H 0.2874 1.3496 -0.6886
O 3.5129 3.2027 1.1295
H 5.0967 4.7107 -0.2713
C -3.3793 -3.7123 -0.0400
H 6.4653 3.7933 -0.9602
H -5.3395 -0.7270 1.9209
H -0.5281 0.6173 1.5518
H -6.0464 -1.8783 0.6636
H -4.5334 -2.4859 -1.2028
O -3.0094 0.1597 1.9274
C -1.5934 -0.5064 0.0686
C 0.7320 0.4855 -0.1816
C 3.7479 2.5141 0.1648
H 1.8677 0.8228 -2.6557
H -3.4911 0.7987 1.3907
C 5.6556 3.7796 -0.2397
C 3.3669 0.5498 -1.3395
F 2.4436 -0.0018 1.3848

Structure: CN[C@]1([C@H](O)CC[C@@H]2CNCN(C(=O)OC)[C@@H]2F)CO1

22
C7H12ClNS
H 1.4125 -4.7833 0.0874
H -1.4763 3.2804 0.1997
H -0.3514 -1.1607 0.6901
Cl 0.5308 3.8546 1.2770
C -0.3098 1.4747 0.1946
H 2.5795 -0.2687 0.4502
H -0.7544 0.8633 -1.8722
H -0.6836 1.1765 1.1828
H -2.9908 -0.0409 -1.4430
C 1.0265 -3.7927 -0.1435
C 1.5031 -0.1585 0.4168
H 1.4810 -3.4305 -1.0623
H -0.0533 -3.8512 -0.2610
N 1.0793 1.1022 0.0314
H 1.7179 1.8310 0.3098
H -2.8004 0.3289 0.3573
C -0.4434 2.9836 0.0559
C -1.1720 0.8528 -0.8716
C -2.3853 0.3568 -0.6423
S 1.4579 -2.7189 1.2435
C 0.7281 -1.2137 0.7191
H -0.0959 3.3142 -0.9198

Structure: C=C[C@H](CCl)N/C=C/SC

50
C19H26N4S
C 2.8107 -4.6585 0.1175
H 1.2910 3.6498 0.1993
C -0.2133 2.2330 -0.3376
H 1.8261 0.7724 3.1487
C -1.3157 3.2546 -0.6434
H 1.2787 -0.1934 1.8079
H -1.7434 -4.1052 0.6795
C -2.0480 3.0317 -1.9634
H -2.5242 3.9644 -2.2756
H 4.9140 -4.5336 -0.2844
C -1.2862 0.8897 1.5513
H -0.1816 -0.3438 -2.1081
H 2.3041 1.3600 0.4606
C -0.7793 -3.7454 0.3499
C 1.7782 1.8610 1.2770
H -1.8270 -0.0404 1.7223
H -0.4846 0.3649 3.4858
H -0.8403 4.2383 -0.6805
N -2.9618 0.8395 -0.9828
H -2.0238 1.6927 1.6346
C 0.3472 -4.4989 0.4647
C -0.7066 0.8514 0.1327
H 0.3136 -5.4936 0.8903
H -1.6526 -0.3337 -2.8283
C -0.2368 1.0554 2.6782
C -3.1334 1.9474 -1.9262
C 0.7554 2.8324 0.6881
H 4.7394 -2.2440 -1.2247
H -4.0891 2.3956 -1.6517
H 0.1833 3.2976 1.4955
C 1.5889 -3.9664 0.0286
H 0.1646 0.1987 0.1412
C 3.8488 -2.7450 -0.8652
H -0.3069 2.0539 3.1114
H -2.0272 3.3036 0.1883
H -1.3109 2.7773 -2.7238
N 2.7252 -2.0647 -0.9666
N 0.4555 -1.9253 -0.6461
H 0.3447 2.0726 -1.2636
C 3.9521 -4.0455 -0.3318
C 1.5925 -2.6640 -0.5237
H -3.2628 1.5387 -2.9281
S -2.1757 -1.5382 -0.3342
C 1.2063 0.8016 2.2512
H 2.5284 2.4531 1.8040
N -1.0530 0.1706 -2.1871
H 2.8322 -5.6561 0.5368
C -1.6632 0.2136 -0.8953
H -3.2580 1.1163 -0.0581
C -0.6757 -2.4360 -0.2151

Structure: N[C@]1(Sc2ccc3cccnc3n2)NCCC[C@H]2CCCCC[C@H]21